# Conformers, calculated (isolated molecules, atoms numbered as in the SMILES, hydrogens last, ±0.4 kJ/mol)

## COC/C(O)=C\C(=O)CC1CC1

| conformer | shape | relative energy (kJ/mol) |
| --- | --- | --- |
| 1 | C1-O2-C3-C4 180°; O2-C3-C4-O5 1°; C3-C4-O5-H18 0°; C4-C6-C7-O8 0°; C6-C7-C9-C10 -172°; hydrogen bond O5-H···O2 1.85 Å | 0.0 |
| 2 | C1-O2-C3-C4 -177°; O2-C3-C4-O5 1°; C3-C4-O5-H18 0°; C4-C6-C7-O8 1°; C6-C7-C9-C10 75°; hydrogen bond O5-H···O2 1.85 Å | 0.4 |
| 3 | C1-O2-C3-C4 -179°; O2-C3-C4-O5 0°; C3-C4-O5-H18 0°; C4-C6-C7-O8 0°; C6-C7-C9-C10 -68°; hydrogen bond O5-H···O2 1.85 Å | 1.3 |
| 4 | C1-O2-C3-C4 -179°; O2-C3-C4-O5 2°; C3-C4-O5-H18 -1°; C4-C6-C7-O8 -1°; C6-C7-C9-C10 -54°; hydrogen bond O5-H···O2 1.85 Å | 1.5 |
| 5 | C1-O2-C3-C4 88°; O2-C3-C4-O5 15°; C3-C4-O5-H18 -1°; C4-C6-C7-O8 -4°; C6-C7-C9-C10 74°; hydrogen bond O5-H···O2 1.90 Å | 4.0 |

## COC/C(O)=C/C(=O)CCc1ccccc1

| conformer | shape | relative energy (kJ/mol) |
| --- | --- | --- |
| 1 | C1-O2-C3-C4 -80°; O2-C3-C4-O5 168°; C3-C4-O5-H22 180°; C4-C6-C7-O8 3°; C6-C7-C9-C10 106°; hydrogen bond O5-H···O8 1.64 Å | 0.0 |
| 2 | C1-O2-C3-C4 -180°; O2-C3-C4-O5 -179°; C3-C4-O5-H22 -180°; C4-C6-C7-O8 1°; C6-C7-C9-C10 143°; hydrogen bond O5-H···O8 1.64 Å | 4.3 |
| 3 | C1-O2-C3-C4 179°; O2-C3-C4-O5 179°; C3-C4-O5-H22 -180°; C4-C6-C7-O8 0°; C6-C7-C9-C10 179°; hydrogen bond O5-H···O8 1.66 Å | 5.1 |
| 4 | C1-O2-C3-C4 81°; O2-C3-C4-O5 -167°; C3-C4-O5-H22 -178°; C4-C6-C7-O8 1°; C6-C7-C9-C10 119°; hydrogen bond O5-H···O8 1.63 Å | 5.2 |
| 5 | C1-O2-C3-C4 179°; O2-C3-C4-O5 179°; C3-C4-O5-H22 179°; C4-C6-C7-O8 2°; C6-C7-C9-C10 65°; hydrogen bond O5-H···O8 1.64 Å | 7.7 |

## COC/C(O)=C/C(=O)CN

| conformer | shape | relative energy (kJ/mol) |
| --- | --- | --- |
| 1 | C1-O2-C3-C4 -180°; O2-C3-C4-O5 180°; C3-C4-O5-H16 180°; C4-C6-C7-O8 0°; C6-C7-C9-N10 180°; hydrogen bond O5-H···O8 1.66 Å | 0.0 |
| 2 | C1-O2-C3-C4 -82°; O2-C3-C4-O5 169°; C3-C4-O5-H16 178°; C4-C6-C7-O8 0°; C6-C7-C9-N10 -179°; hydrogen bond O5-H···O8 1.67 Å | 1.3 |
| 3 | C1-O2-C3-C4 179°; O2-C3-C4-O5 179°; C3-C4-O5-H16 179°; C4-C6-C7-O8 1°; C6-C7-C9-N10 -166°; hydrogen bond O5-H···O8 1.67 Å | 3.7 |

## COC/C(O)=C\C(=O)CN

| conformer | shape | relative energy (kJ/mol) |
| --- | --- | --- |
| 1 | C1-O2-C3-C4 -180°; O2-C3-C4-O5 0°; C3-C4-O5-H16 0°; C4-C6-C7-O8 0°; C6-C7-C9-N10 180°; hydrogen bond O5-H···O2 1.85 Å | 0.0 |
| 2 | C1-O2-C3-C4 179°; O2-C3-C4-O5 -3°; C3-C4-O5-H16 1°; C4-C6-C7-O8 2°; C6-C7-C9-N10 169°; hydrogen bond O5-H···O2 1.85 Å; hydrogen bond N10-H···O8 2.14 Å | 2.8 |
| 3 | C1-O2-C3-C4 87°; O2-C3-C4-O5 15°; C3-C4-O5-H16 -1°; C4-C6-C7-O8 -5°; C6-C7-C9-N10 -180°; hydrogen bond O5-H···O2 1.90 Å | 3.5 |
| 4 | C1-O2-C3-C4 -86°; O2-C3-C4-O5 -18°; C3-C4-O5-H16 3°; C4-C6-C7-O8 7°; C6-C7-C9-N10 169°; hydrogen bond O5-H···O2 1.92 Å; hydrogen bond N10-H···O8 2.16 Å | 5.9 |